# Computed bonds broken and formed (gas phase, 298.15 K, bond dissociation enthalpies in kJ/mol, machine-learned potential, ±2 kJ/mol)

O=[N+]([O-])c1cc2cccc(Cl)c2[nH]1 + O -> Oc1cc2cccc(Cl)c2[nH]1 + O=[NH+][O-]
Broken: C-N in O=[N+]([O-])c1cc2cccc(Cl)c2[nH]1 329, O-H in O 496
Formed: C-O in Oc1cc2cccc(Cl)c2[nH]1 491, N-H in O=[NH+][O-] 294
ΔH = 825 - 785 = 40 kJ/mol

O=C(OC[N+](=O)[O-])C(O)C(F)(F)F + O -> OC(F)(F)F + O=C(CO)OC[N+](=O)[O-]
Broken: C-C in O=C(OC[N+](=O)[O-])C(O)C(F)(F)F 329, O-H in O 496
Formed: C-O in OC(F)(F)F 480, C-H in O=C(CO)OC[N+](=O)[O-] 351
ΔH = 825 - 831 = -6 kJ/mol

N#CCC(N)CF + ClCl -> N#CCC(N)(Cl)CF + Cl
Broken: C-H in N#CCC(N)CF 380, Cl-Cl in ClCl 242
Formed: C-Cl in N#CCC(N)(Cl)CF 329, H-Cl in Cl 431
ΔH = 622 - 760 = -138 kJ/mol